Calculated reaction enthalpies from bond strengths (isolated molecules, 298.15 K, bond dissociation enthalpies in kcal/mol, from a machine-learned potential, ±0.5 kcal/mol)

CC(C)C1COC1=O + ClCl → CC(C)Cl + O=C1OCC1Cl: ΔH -18.1 kcal/mol
  broken: C-C in CC(C)C1COC1=O 89.0, Cl-Cl in ClCl 57.8
  formed: C-Cl in CC(C)Cl 85.3, C-Cl in O=C1OCC1Cl 79.6

COC(C)(C)CCl + [H][H] → COC(C)CCl + C: ΔH -9.8 kcal/mol
  broken: C-C in COC(C)(C)CCl 81.9, H-H in [H][H] 104.1
  formed: C-H in COC(C)CCl 91.1, C-H in C 104.7

CC(C)c1cocc1S + F → CC(C)F + Sc1ccoc1: ΔH 10.4 kcal/mol
  broken: C-C in CC(C)c1cocc1S 109.0, F-H in F 136.3
  formed: C-F in CC(C)F 115.3, C-H in Sc1ccoc1 119.6